Molecules relaxed and distorted, computed positions (nm). Atoms in the order of the SMILES, hydrogens last

N#CC[C@H]1CC[C@H](CC(=O)O)C1=O:

Relaxed:
atom x y z
N1 0.0555 0.4051 -0.0593
C2 0.0514 0.3106 -0.1257
C3 0.0481 0.1875 -0.2048
C4 0.0555 0.0638 -0.1159
C5 0.1699 0.0560 -0.0148
C6 0.1183 -0.0421 0.0916
C7 -0.0295 -0.0055 0.1067
C8 -0.1242 -0.1129 0.1564
C9 -0.1327 -0.2296 0.0618
O10 -0.0822 -0.2349 -0.0475
O11 -0.2059 -0.3299 0.1130
C12 -0.0696 0.0473 -0.0304
O13 -0.1817 0.0747 -0.0649
H14 0.1310 0.1897 -0.2754
H15 -0.0451 0.1856 -0.2613
H16 0.0577 -0.0247 -0.1800
H17 0.1860 0.1543 0.0300
H18 0.2636 0.0238 -0.0598
H19 0.1729 -0.0337 0.1854
H20 0.1280 -0.1443 0.0552
H21 -0.0377 0.0811 0.1734
H22 -0.2251 -0.0726 0.1660
H23 -0.0955 -0.1501 0.2549
H24 -0.2086 -0.3992 0.0457

117.7 kJ/mol higher:
atom x y z
N1 0.0493 0.4055 -0.0611
C2 0.0506 0.3088 -0.1291
C3 0.0465 0.1875 -0.2057
C4 0.0543 0.0639 -0.1148
C5 0.1758 0.0527 -0.0196
C6 0.1238 -0.0417 0.0869
C7 -0.0285 -0.0011 0.1036
C8 -0.1248 -0.1105 0.1567
C9 -0.1305 -0.2288 0.0647
O10 -0.0870 -0.2361 -0.0458
O11 -0.2102 -0.3320 0.1084
C12 -0.0681 0.0442 -0.0304
O13 -0.1881 0.0843 -0.0635
H14 0.1329 0.1886 -0.2761
H15 -0.0442 0.1840 -0.2552
H16 0.0569 -0.0234 -0.1849
H17 0.1850 0.1617 0.0255
H18 0.2632 0.0197 -0.0596
H19 0.1776 -0.0363 0.1883
H20 0.1285 -0.1497 0.0590
H21 -0.0335 0.0770 0.1684
H22 -0.2280 -0.0788 0.1656
H23 -0.0901 -0.1478 0.2499
H24 -0.2143 -0.3982 0.0398

Fc1ccc(-c2ccncc2)cc1:

Relaxed:
atom x y z
F1 0.2588 0.2383 0.3012
C2 0.1838 0.1691 0.2142
C3 0.2409 0.0631 0.1463
C4 0.1625 -0.0077 0.0560
C5 0.0289 0.0267 0.0342
C6 -0.0535 -0.0492 -0.0621
C7 0.0001 -0.0981 -0.1812
C8 -0.0815 -0.1687 -0.2687
N9 -0.2106 -0.1939 -0.2462
C10 -0.2614 -0.1471 -0.1320
C11 -0.1884 -0.0752 -0.0382
C12 -0.0250 0.1342 0.1051
C13 0.0519 0.2064 0.1954
H14 0.3441 0.0369 0.1645
H15 0.2053 -0.0920 0.0035
H16 0.1034 -0.0795 -0.2071
H17 -0.0411 -0.2064 -0.3617
H18 -0.3660 -0.1685 -0.1142
H19 -0.2358 -0.0423 0.0531
H20 -0.1277 0.1635 0.0879
H21 0.0116 0.2903 0.2500

48.0 kJ/mol higher:
atom x y z
F1 0.2595 0.2366 0.3034
C2 0.1849 0.1666 0.2170
C3 0.2423 0.0656 0.1466
C4 0.1631 -0.0081 0.0544
C5 0.0269 0.0257 0.0335
C6 -0.0526 -0.0484 -0.0612
C7 -0.0026 -0.0982 -0.1810
C8 -0.0815 -0.1723 -0.2670
N9 -0.2110 -0.1938 -0.2450
C10 -0.2601 -0.1463 -0.1322
C11 -0.1883 -0.0710 -0.0377
C12 -0.0202 0.1312 0.1074
C13 0.0510 0.2077 0.1929
H14 0.3434 0.0337 0.1605
H15 0.2056 -0.0940 0.0039
H16 0.1054 -0.0791 -0.2057
H17 -0.0386 -0.2051 -0.3621
H18 -0.3668 -0.1667 -0.1138
H19 -0.2373 -0.0407 0.0544
H20 -0.1327 0.1645 0.0855
H21 0.0109 0.2943 0.2516